Computed conformers (isolated molecules, atoms numbered as in the SMILES, hydrogens last, machine-learned potential, ±0.1 kcal/mol)

CO[C@@H](C)CC#N:

conformer,shape,relative energy (kcal/mol)
1,C1-O2-C3-C4 73°; O2-C3-C5-C6 176°,0.00
2,C1-O2-C3-C4 158°; O2-C3-C5-C6 176°,0.23
3,C1-O2-C3-C4 82°; O2-C3-C5-C6 65°,0.57
4,C1-O2-C3-C4 169°; O2-C3-C5-C6 -58°,0.75
5,C1-O2-C3-C4 -54°; O2-C3-C5-C6 170°,2.19

16
CO[C@@H](C)CC#N conformer 1, 0.00 kcal/mol
C -1.747 0.468 1.387
O -0.954 0.878 0.294
C 0.190 0.071 0.095
C -0.150 -1.295 -0.472
C 1.062 0.884 -0.859
C 2.345 0.234 -1.118
N 3.352 -0.301 -1.306
H -1.156 0.431 2.306
H -2.535 1.207 1.498
H -2.203 -0.510 1.218
H 0.722 -0.045 1.048
H -0.755 -1.872 0.223
H 0.760 -1.859 -0.671
H -0.704 -1.179 -1.404
H 1.241 1.870 -0.435
H 0.533 1.017 -1.803

16
CO[C@@H](C)CC#N conformer 2, 0.23 kcal/mol
C 0.377 0.115 2.202
O 0.843 0.528 0.936
C -0.089 0.330 -0.106
C 0.285 1.264 -1.233
C -0.051 -1.140 -0.553
C -1.060 -1.420 -1.571
N -1.872 -1.603 -2.374
H 0.205 -0.964 2.250
H 1.146 0.376 2.922
H -0.551 0.630 2.463
H -1.098 0.561 0.256
H 0.224 2.296 -0.896
H -0.379 1.128 -2.085
H 1.309 1.064 -1.548
H -0.226 -1.804 0.292
H 0.937 -1.361 -0.956

16
CO[C@@H](C)CC#N conformer 3, 0.57 kcal/mol
C 1.009 -0.737 -1.693
O -0.163 -0.543 -0.931
C 0.058 0.172 0.266
C 0.093 1.671 0.031
C -1.091 -0.202 1.195
C -1.055 -1.618 1.557
N -0.999 -2.733 1.856
H 0.729 -1.330 -2.557
H 1.762 -1.278 -1.114
H 1.435 0.209 -2.037
H 1.001 -0.159 0.717
H -0.856 2.006 -0.386
H 0.886 1.935 -0.665
H 0.276 2.204 0.964
H -2.034 0.012 0.692
H -1.049 0.392 2.107

16
CO[C@@H](C)CC#N conformer 4, 0.75 kcal/mol
C 1.155 -0.410 1.718
O 0.495 0.565 0.940
C -0.562 0.059 0.159
C -1.321 1.249 -0.381
C -0.058 -0.857 -0.967
C 0.879 -0.171 -1.856
N 1.615 0.378 -2.558
H 1.814 0.123 2.396
H 1.757 -1.086 1.107
H 0.438 -0.997 2.301
H -1.219 -0.552 0.790
H -0.674 1.850 -1.017
H -1.666 1.867 0.445
H -2.183 0.923 -0.961
H 0.436 -1.738 -0.560
H -0.907 -1.204 -1.555

CO[C@@H](C)CC(=O)O:

conformer,shape,relative energy (kcal/mol)
1,C1-O2-C3-C4 87°; O2-C3-C5-C6 67°; C3-C5-C6-O7 28°; C5-C6-O8-H18 -178°,0.00
2,C1-O2-C3-C4 73°; O2-C3-C5-C6 169°; C3-C5-C6-O7 -10°; C5-C6-O8-H18 179°,0.38
3,C1-O2-C3-C4 74°; O2-C3-C5-C6 65°; C3-C5-C6-O7 137°; C5-C6-O8-H18 4°; hydrogen bond O8-H···O2 1.79 Å,0.58
4,C1-O2-C3-C4 80°; O2-C3-C5-C6 57°; C3-C5-C6-O7 -133°; C5-C6-O8-H18 180°,0.65
5,C1-O2-C3-C4 157°; O2-C3-C5-C6 170°; C3-C5-C6-O7 -17°; C5-C6-O8-H18 178°,0.66

18
CO[C@@H](C)CC(=O)O conformer 1, 0.00 kcal/mol
C -2.098 -0.270 0.849
O -0.763 0.181 0.903
C -0.172 0.314 -0.381
C -0.457 1.681 -0.975
C 1.309 0.084 -0.179
C 1.595 -1.339 0.216
O 0.922 -2.293 -0.072
O 2.742 -1.445 0.916
H -2.152 -1.260 0.389
H -2.457 -0.329 1.872
H -2.738 0.418 0.290
H -0.561 -0.474 -1.035
H -0.029 1.764 -1.974
H -1.529 1.854 -1.052
H -0.029 2.458 -0.343
H 1.859 0.283 -1.101
H 1.695 0.758 0.585
H 2.863 -2.386 1.092

18
CO[C@@H](C)CC(=O)O conformer 2, 0.38 kcal/mol
C -2.442 0.213 1.033
O -1.554 -0.457 0.168
C -0.259 0.125 0.129
C 0.532 -0.160 1.394
C 0.399 -0.471 -1.100
C 1.683 0.208 -1.479
O 2.107 1.235 -1.017
O 2.331 -0.469 -2.449
H -2.510 1.275 0.778
H -2.145 0.121 2.081
H -3.417 -0.248 0.905
H -0.355 1.208 -0.008
H 1.529 0.267 1.313
H 0.054 0.276 2.269
H 0.611 -1.237 1.543
H 0.589 -1.536 -0.957
H -0.278 -0.390 -1.952
H 3.125 0.042 -2.649

18
CO[C@@H](C)CC(=O)O conformer 3, 0.58 kcal/mol
C -1.600 1.017 1.095
O -1.006 0.364 -0.013
C 0.262 -0.232 0.279
C 0.103 -1.494 1.104
C 0.920 -0.531 -1.060
C 1.264 0.687 -1.899
O 2.300 0.802 -2.492
O 0.314 1.634 -1.960
H -2.483 1.528 0.725
H -0.912 1.748 1.528
H -1.897 0.304 1.864
H 0.864 0.500 0.829
H 1.077 -1.943 1.289
H -0.517 -2.211 0.568
H -0.356 -1.288 2.069
H 0.242 -1.162 -1.641
H 1.843 -1.083 -0.906
H -0.418 1.361 -1.379

18
CO[C@@H](C)CC(=O)O conformer 4, 0.65 kcal/mol
C -1.336 -1.525 -0.868
O -0.689 -0.273 -0.866
C 0.424 -0.219 0.012
C 1.659 -0.848 -0.607
C 0.643 1.253 0.309
C -0.575 1.911 0.894
O -1.040 2.963 0.547
O -1.099 1.191 1.913
H -1.686 -1.783 0.136
H -0.685 -2.324 -1.232
H -2.190 -1.440 -1.533
H 0.166 -0.736 0.942
H 2.502 -0.794 0.081
H 1.489 -1.897 -0.844
H 1.921 -0.325 -1.526
H 1.463 1.365 1.020
H 0.898 1.789 -0.603
H -1.863 1.692 2.225

CO[C@@H](C)CC(F)(F)F:

conformer,shape,relative energy (kcal/mol)
1,C1-O2-C3-C4 74°; O2-C3-C5-C6 174°; C3-C5-C6-F7 -49°,0.00
2,C1-O2-C3-C4 82°; O2-C3-C5-C6 73°; C3-C5-C6-F7 -66°,0.08
3,C1-O2-C3-C4 168°; O2-C3-C5-C6 -57°; C3-C5-C6-F7 -59°,1.51
4,C1-O2-C3-C4 68°; O2-C3-C5-C6 -76°; C3-C5-C6-F7 51°,1.64
5,C1-O2-C3-C4 -64°; O2-C3-C5-C6 -105°; C3-C5-C6-F7 -68°,4.55

18
CO[C@@H](C)CC(F)(F)F conformer 1, 0.00 kcal/mol
C 0.894 0.909 2.235
O 0.025 1.061 1.135
C 0.168 0.046 0.153
C -0.432 -1.271 0.611
C -0.509 0.633 -1.078
C -0.373 -0.183 -2.333
F 0.897 -0.557 -2.554
F -1.110 -1.302 -2.313
F -0.767 0.519 -3.403
H 0.659 0.022 2.827
H 0.768 1.789 2.858
H 1.935 0.849 1.904
H 1.235 -0.091 -0.060
H -0.287 -2.045 -0.138
H -1.501 -1.153 0.790
H 0.039 -1.608 1.532
H -1.572 0.776 -0.885
H -0.070 1.607 -1.282

18
CO[C@@H](C)CC(F)(F)F conformer 2, 0.08 kcal/mol
C 0.276 2.165 0.709
O -0.497 1.004 0.504
C 0.284 -0.143 0.225
C 0.812 -0.774 1.503
C -0.610 -1.120 -0.520
C -0.910 -0.733 -1.944
F -1.648 0.371 -2.052
F -1.580 -1.717 -2.564
F 0.215 -0.526 -2.647
H -0.419 2.978 0.897
H 0.944 2.067 1.568
H 0.872 2.399 -0.178
H 1.124 0.141 -0.420
H 1.408 -0.062 2.070
H 1.441 -1.635 1.278
H -0.020 -1.098 2.126
H -1.558 -1.220 0.007
H -0.135 -2.099 -0.563

18
CO[C@@H](C)CC(F)(F)F conformer 3, 1.51 kcal/mol
C -1.304 -1.484 -1.043
O -0.444 -1.316 0.062
C -0.472 -0.021 0.622
C 0.255 -0.107 1.948
C 0.065 1.065 -0.319
C 1.466 0.894 -0.844
F 2.384 0.834 0.129
F 1.795 1.942 -1.618
F 1.610 -0.200 -1.595
H -1.343 -2.549 -1.253
H -2.313 -1.127 -0.813
H -0.935 -0.966 -1.931
H -1.518 0.257 0.811
H -0.288 -0.776 2.611
H 1.259 -0.498 1.810
H 0.323 0.874 2.416
H 0.038 2.021 0.202
H -0.577 1.159 -1.195

18
CO[C@@H](C)CC(F)(F)F conformer 4, 1.64 kcal/mol
C 2.173 -1.072 0.276
O 1.304 0.029 0.131
C 0.065 -0.303 -0.467
C -0.793 -1.193 0.418
C -0.588 1.014 -0.868
C -1.195 1.840 0.237
F -0.371 2.041 1.265
F -2.313 1.283 0.731
F -1.546 3.047 -0.234
H 3.144 -0.672 0.553
H 1.839 -1.760 1.055
H 2.268 -1.623 -0.666
H 0.268 -0.839 -1.404
H -0.326 -2.167 0.548
H -1.770 -1.349 -0.038
H -0.937 -0.742 1.398
H -1.388 0.831 -1.584
H 0.166 1.635 -1.349

CO[C@@H](C)CC(N)=O:

conformer,shape,relative energy (kcal/mol)
1,C1-O2-C3-C4 71°; O2-C3-C5-C6 -71°; C3-C5-C6-N7 59°; C5-C6-N7-H18 -173°; hydrogen bond N7-H···O2 2.08 Å,0.00
2,C1-O2-C3-C4 75°; O2-C3-C5-C6 72°; C3-C5-C6-N7 -52°; C5-C6-N7-H18 7°; hydrogen bond N7-H···O2 2.06 Å,0.02
3,C1-O2-C3-C4 160°; O2-C3-C5-C6 -66°; C3-C5-C6-N7 49°; C5-C6-N7-H18 -174°; hydrogen bond N7-H···O2 2.04 Å,0.04
4,C1-O2-C3-C4 71°; O2-C3-C5-C6 170°; C3-C5-C6-N7 153°; C5-C6-N7-H18 6°,1.58
5,C1-O2-C3-C4 -54°; O2-C3-C5-C6 63°; C3-C5-C6-N7 -33°; C5-C6-N7-H18 179°; hydrogen bond N7-H···O2 1.99 Å,1.67

19
CO[C@@H](C)CC(N)=O conformer 1, 0.00 kcal/mol
C 1.259 0.552 -1.980
O 0.299 0.688 -0.954
C -0.222 -0.556 -0.490
C 0.802 -1.348 0.304
C -1.472 -0.247 0.324
C -1.209 0.429 1.659
N -0.553 1.617 1.582
O -1.590 -0.048 2.712
H 2.187 0.107 -1.616
H 0.868 -0.061 -2.796
H 1.469 1.550 -2.354
H -0.530 -1.138 -1.367
H 1.148 -0.770 1.161
H 1.662 -1.617 -0.306
H 0.351 -2.268 0.673
H -2.125 0.390 -0.274
H -1.997 -1.173 0.545
H -0.269 2.038 2.448
H -0.078 1.855 0.729

19
CO[C@@H](C)CC(N)=O conformer 2, 0.02 kcal/mol
C 1.712 0.089 1.442
O 0.886 -0.492 0.454
C 0.150 0.467 -0.305
C 1.042 1.189 -1.299
C -0.961 -0.285 -1.023
C -2.090 -0.774 -0.135
N -1.703 -1.489 0.950
O -3.258 -0.552 -0.399
H 2.142 -0.726 2.017
H 1.129 0.732 2.108
H 2.522 0.675 1.004
H -0.290 1.192 0.390
H 0.461 1.922 -1.856
H 1.854 1.717 -0.802
H 1.470 0.474 -2.002
H -0.513 -1.140 -1.535
H -1.417 0.358 -1.771
H -0.726 -1.563 1.171
H -2.410 -1.794 1.592

19
CO[C@@H](C)CC(N)=O conformer 3, 0.04 kcal/mol
C -1.478 -0.203 1.751
O -1.239 0.150 0.403
C -0.359 -0.749 -0.271
C -0.581 -0.558 -1.756
C 1.103 -0.546 0.132
C 1.719 0.781 -0.275
N 0.980 1.880 0.029
O 2.820 0.848 -0.790
H -1.869 -1.221 1.820
H -2.219 0.492 2.135
H -0.574 -0.129 2.361
H -0.641 -1.771 0.009
H 0.060 -1.233 -2.321
H -1.619 -0.760 -2.008
H -0.345 0.464 -2.049
H 1.711 -1.324 -0.324
H 1.209 -0.647 1.214
H 1.317 2.764 -0.308
H 0.004 1.764 0.249

19
CO[C@@H](C)CC(N)=O conformer 4, 1.58 kcal/mol
C -0.152 -2.840 0.066
O -0.787 -1.582 0.079
C 0.124 -0.492 0.081
C 0.827 -0.328 -1.255
C -0.710 0.725 0.433
C 0.139 1.945 0.719
N -0.467 3.138 0.475
O 1.277 1.875 1.143
H -0.924 -3.587 0.224
H 0.588 -2.913 0.869
H 0.343 -3.042 -0.887
H 0.869 -0.644 0.869
H 1.478 0.544 -1.227
H 1.443 -1.193 -1.490
H 0.090 -0.202 -2.048
H -1.287 0.505 1.333
H -1.422 0.927 -0.369
H -1.433 3.187 0.217
H 0.003 3.974 0.769

CO[C@@H](C)CN(C)C:

conformer,shape,relative energy (kcal/mol)
1,C1-O2-C3-C4 76°; O2-C3-C5-N6 179°; C3-C5-N6-C7 169°,0.00
2,C1-O2-C3-C4 156°; O2-C3-C5-N6 179°; C3-C5-N6-C7 -71°,0.37
3,C1-O2-C3-C4 71°; O2-C3-C5-N6 -81°; C3-C5-N6-C7 72°,0.59
4,C1-O2-C3-C4 161°; O2-C3-C5-N6 -75°; C3-C5-N6-C7 72°,0.59
5,C1-O2-C3-C4 81°; O2-C3-C5-N6 84°; C3-C5-N6-C7 171°,0.60

CO[C@@H](C)CNC(C)=O:

conformer,shape,relative energy (kcal/mol)
1,C1-O2-C3-C4 76°; O2-C3-C5-N6 59°; C3-C5-N6-C7 106°; C5-N6-C7-C8 -175°,0.00
2,C1-O2-C3-C4 76°; O2-C3-C5-N6 60°; C3-C5-N6-C7 87°; C5-N6-C7-C8 -171°,0.01
3,C1-O2-C3-C4 70°; O2-C3-C5-N6 -60°; C3-C5-N6-C7 -106°; C5-N6-C7-C8 178°,0.45
4,C1-O2-C3-C4 158°; O2-C3-C5-N6 -59°; C3-C5-N6-C7 -105°; C5-N6-C7-C8 171°,0.81